Bond strengths, calculated (isolated molecules, 298.15 K, ±0.5 kcal/mol)

**OCC(CC(F)(F)F)OC(F)(F)F**

bond	radicals formed	bond dissociation enthalpy (kcal/mol)
C-C	[CH2]O + FC(F)(F)C[CH]OC(F)(F)F	86.8
C-C	OC[CH]OC(F)(F)F + [CH2]C(F)(F)F	92.2
C-H	O[CH]C(CC(F)(F)F)OC(F)(F)F + [H] (hydrogen atom)	95.9
C-O	[OH] (hydroxyl radical) + [CH2]C(CC(F)(F)F)OC(F)(F)F	96.1
C-O	OC[CH]CC(F)(F)F + [O]C(F)(F)F	98.2
C-H	OC[C](CC(F)(F)F)OC(F)(F)F + [H] (hydrogen atom)	99.6
C-C	[CH2]C(CO)OC(F)(F)F + F[C](F)F	99.9
C-H	OCC([CH]C(F)(F)F)OC(F)(F)F + [H] (hydrogen atom)	103.4
C-O	[O]C(CO)CC(F)(F)F + F[C](F)F	104.3
O-H	[O]CC(CC(F)(F)F)OC(F)(F)F + [H] (hydrogen atom)	106.6
C-F	OCC(C[C](F)F)OC(F)(F)F + [F] (fluorine atom)	126.6
C-F	OCC(CC(F)(F)F)O[C](F)F + [F] (fluorine atom)	128.0

**OCC(CCCl)C1CO1**

bond	radicals formed	bond dissociation enthalpy (kcal/mol)
C-C	[CH2]O + ClCC[CH]C1CO1	84.2
C-Cl	[CH2]CC(CO)C1CO1 + [Cl] (chlorine atom)	85.2
C-C	OC[CH]C1CO1 + [CH2]CCl	87.8
C-C	[CH2]C(CO)C1CO1 + [CH2]Cl	88.9
C-H	O[CH]C(CCCl)C1CO1 + [H] (hydrogen atom)	93.7
C-O	[OH] (hydroxyl radical) + [CH2]C(CCCl)C1CO1	95.4
C-C	OC[CH]CCCl + [CH]1CO1	96.6
C-H	OCC(C[CH]Cl)C1CO1 + [H] (hydrogen atom)	97.2
C-H	OC[C](CCCl)C1CO1 + [H] (hydrogen atom)	97.2
C-H	OCC([CH]CCl)C1CO1 + [H] (hydrogen atom)	98.6
C-H	OCC(CCCl)[C]1CO1 + [H] (hydrogen atom)	102.7
C-H	OCC(CCCl)C1[CH]O1 + [H] (hydrogen atom)	104.4
O-H	[O]CC(CCCl)C1CO1 + [H] (hydrogen atom)	105.4

**OCC(CCc1ccccc1)C1CO1**

bond	radicals formed	bond dissociation enthalpy (kcal/mol)
C-C	[CH2]C(CO)C1CO1 + [CH2]c1ccccc1 (benzyl radical)	77.7
C-C	[CH2]O + [CH](CCc1ccccc1)C1CO1	84.6
C-H	OCC(C[CH]c1ccccc1)C1CO1 + [H] (hydrogen atom)	88.0
C-C	OC[CH]C1CO1 + [CH2]Cc1ccccc1	88.5
C-H	O[CH]C(CCc1ccccc1)C1CO1 + [H] (hydrogen atom)	92.9
C-H	OC[C](CCc1ccccc1)C1CO1 + [H] (hydrogen atom)	95.3
C-O	[OH] (hydroxyl radical) + [CH2]C(CCc1ccccc1)C1CO1	95.6
C-C	OC[CH]CCc1ccccc1 + [CH]1CO1	97.0
C-H	OCC([CH]Cc1ccccc1)C1CO1 + [H] (hydrogen atom)	98.0
C-H	OCC(CCc1ccccc1)[C]1CO1 + [H] (hydrogen atom)	102.5
C-C	[CH2]CC(CO)C1CO1 + [c]1ccccc1 (phenyl radical)	103.1
C-H	OCC(CCc1ccccc1)C1[CH]O1 + [H] (hydrogen atom)	103.4
O-H	[O]CC(CCc1ccccc1)C1CO1 + [H] (hydrogen atom)	105.5
C-H	OCC(CCc1[c]cccc1)C1CO1 + [H] (hydrogen atom)	112.3
C-H	OCC(CCc1c[c]ccc1)C1CO1 + [H] (hydrogen atom)	112.5
C-H	OCC(CCc1cc[c]cc1)C1CO1 + [H] (hydrogen atom)	112.9

**OCC(CCl)C1CCC1**

bond	radicals formed	bond dissociation enthalpy (kcal/mol)
C-C	[CH2]O + ClC[CH]C1CCC1	85.3
C-Cl	[CH2]C(CO)C1CCC1 + [Cl] (chlorine atom)	85.7
C-C	OC[CH]C1CCC1 + [CH2]Cl	88.5
C-C	OC[CH]CCl + [CH]1CCC1	90.2
C-O	[OH] (hydroxyl radical) + [CH2]C(CCl)C1CCC1	95.1
C-H	O[CH]C(CCl)C1CCC1 + [H] (hydrogen atom)	95.2
C-H	OC[C](CCl)C1CCC1 + [H] (hydrogen atom)	96.1
C-H	OCC([CH]Cl)C1CCC1 + [H] (hydrogen atom)	98.6
C-H	OCC(CCl)[C]1CCC1 + [H] (hydrogen atom)	98.8
C-H	OCC(CCl)C1C[CH]C1 + [H] (hydrogen atom)	100.2
C-H	OCC(CCl)C1[CH]CC1 + [H] (hydrogen atom)	100.7
O-H	[O]CC(CCl)C1CCC1 + [H] (hydrogen atom)	105.0

**OCC(CO)B(O)O**

bond	radicals formed	bond dissociation enthalpy (kcal/mol)
C-C	[CH2]O + OC[CH]B(O)O	80.9
C-H	OC[C](CO)B(O)O + [H] (hydrogen atom)	93.3
C-H	O[CH]C(CO)B(O)O + [H] (hydrogen atom)	93.7
C-O	[OH] (hydroxyl radical) + [CH2]C(CO)B(O)O	95.2
C-B	OC[CH]CO + O[B]O	104.9
O-H	[O]CC(CO)B(O)O + [H] (hydrogen atom)	106.3
O-H	[O]B(O)C(CO)CO + [H] (hydrogen atom)	115.1
B-O	O[B]C(CO)CO + [OH] (hydroxyl radical)	152.1

**OCC(CO)C1CC1**

bond	radicals formed	bond dissociation enthalpy (kcal/mol)
C-C	[CH2]O + OC[CH]C1CC1	85.0
C-O	[OH] (hydroxyl radical) + [CH2]C(CO)C1CC1	94.9
C-H	O[CH]C(CO)C1CC1 + [H] (hydrogen atom)	95.6
C-H	OC[C](CO)C1CC1 + [H] (hydrogen atom)	96.1
C-C	OC[CH]CO + [CH]1CC1	99.1
O-H	[O]CC(CO)C1CC1 + [H] (hydrogen atom)	105.0
C-H	OCC(CO)[C]1CC1 + [H] (hydrogen atom)	105.7
C-H	OCC(CO)C1[CH]C1 + [H] (hydrogen atom)	108.6

**OCC(CO)CCCl**

bond	radicals formed	bond dissociation enthalpy (kcal/mol)
C-Cl	[CH2]CC(CO)CO + [Cl] (chlorine atom)	84.6
C-C	[CH2]O + OC[CH]CCCl	86.6
C-C	[CH2]C(CO)CO + [CH2]Cl	88.2
C-C	OC[CH]CO + [CH2]CCl	89.2
C-H	O[CH]C(CO)CCCl + [H] (hydrogen atom)	94.1
C-O	[OH] (hydroxyl radical) + [CH2]C(CO)CCCl	94.5
C-H	OC[C](CO)CCCl + [H] (hydrogen atom)	95.5
C-H	OCC(CO)C[CH]Cl + [H] (hydrogen atom)	96.2
C-H	OCC([CH]CCl)CO + [H] (hydrogen atom)	96.2
O-H	[O]CC(CO)CCCl + [H] (hydrogen atom)	104.9

**OCC(COC(F)(F)F)C1CO1**

bond	radicals formed	bond dissociation enthalpy (kcal/mol)
C-C	[CH2]O + FC(F)(F)OC[CH]C1CO1	84.8
C-C	OC[CH]C1CO1 + [CH2]OC(F)(F)F	88.7
C-H	O[CH]C(COC(F)(F)F)C1CO1 + [H] (hydrogen atom)	93.8
C-O	[OH] (hydroxyl radical) + [CH2]C(COC(F)(F)F)C1CO1	94.9
C-H	OC[C](COC(F)(F)F)C1CO1 + [H] (hydrogen atom)	96.6
C-C	OC[CH]COC(F)(F)F + [CH]1CO1	96.8
C-O	[CH2]C(CO)C1CO1 + [O]C(F)(F)F	98.5
C-H	OCC([CH]OC(F)(F)F)C1CO1 + [H] (hydrogen atom)	98.9
C-H	OCC(COC(F)(F)F)[C]1CO1 + [H] (hydrogen atom)	102.7
C-H	OCC(COC(F)(F)F)C1[CH]O1 + [H] (hydrogen atom)	104.1
C-O	[O]CC(CO)C1CO1 + F[C](F)F	104.9
O-H	[O]CC(COC(F)(F)F)C1CO1 + [H] (hydrogen atom)	105.6
C-F	OCC(CO[C](F)F)C1CO1 + [F] (fluorine atom)	128.3